# Enthalpies of homolysis of CSCC(C)=O (computed, isolated molecules, 298.15 K, machine-learned potential, ±1.8 kJ/mol)

bond: radicals formed, enthalpy of homolysis (kJ/mol)
C-S: [CH3] + CC(=O)C[S], 315
C-S: C[S] + [CH2]C(C)=O, 283
C-C: [CH2]SC + C[C]=O, 319
C-C: CSC[C]=O + [CH3], 357
C-H: [CH2]SCC(C)=O + [H], 396
C-H: CS[CH]C(C)=O + [H], 355
C-H: [CH2]C(=O)CSC + [H], 402